## Isomers, calculated (isolated molecules, 298.15 K)

### C6H17BN4O2 (±0.2 kcal/mol)

isomer	enthalpy above the lowest of these (kcal/mol)
NN[C@H]1CCCN[C@@H](B(O)O)NC1	0.0
NN[C@H]1CCCN[C@H](B(O)O)NC1	4.6

### C14H20N4O2 (±0.9 kcal/mol)

isomer	enthalpy above the lowest of these (kcal/mol)
C#C[C@H]1[C@H](C(N)=O)[C@@H]2[C@@H](CNC[C@H](N)O)C[C@@H]2N1C#C	60.1
C[C@H]1C[C@H]2CCN[C@H]2[C@@](C)(OC(=O)c2ccnnn2)C1	0.0
CO[C@H]1CC[C@@]2(C/C=N/c3cnncn3)CC[C@H]2CO1	31.5

### C15H22F3NO (±0.3 kcal/mol)

isomer	enthalpy above the lowest of these (kcal/mol)
CC(=O)[C@]1(C#N)CCCC[C@@H](C(F)(F)F)C[C@@H]1C(C)C	3.4
CC(=O)[C@]1(C#N)CCCC[C@@H](C(F)(F)F)C[C@H]1C(C)C	0.0
CC(=O)[C@]1(C#N)CCCC[C@H](C(F)(F)F)C[C@H]1C(C)C	1.9
CC(=O)[C@]1(C#N)CCCC[C@H](C(F)(F)F)C[C@@H]1C(C)C	1.3

### C14H14 (±0.2 kcal/mol)

isomer	enthalpy above the lowest of these (kcal/mol)
C1=C[C@H]2[C@@H](C=C1)[C@@H]2Cc1ccccc1	0.0
C1=C[C@H]2[C@@H](C=C1)[C@H]2Cc1ccccc1	0.0

### C12H9F3O (±0.3 kcal/mol)

isomer	enthalpy above the lowest of these (kcal/mol)
C#CC[C@H]1O[C@@H]1c1ccc(C(F)(F)F)cc1	0.0
C#CC[C@H]1O[C@H]1c1ccc(C(F)(F)F)cc1	0.5

### C6H10N2O (±0.19 kcal/mol)

isomer	enthalpy above the lowest of these (kcal/mol)
N#CC/C=C(/O)CCN	2.7
N#CC/C=C(\O)CCN	0.0